Conformers, calculated (gas phase, atoms numbered as in the SMILES, hydrogens last, ±0.4 kJ/mol)

CO[C@@H]1CS[C@]2(C)CCCC[C@]12NC(=O)c1cnns1:

conformer: shape | ΔE (kJ/mol)
1: C1-O2-C3-C4 -83°; C11-C12-N13-C14 -147°; C12-N13-C14-O15 -9°; N13-C14-C16-C17 -17°; S5 on C6 axial; C7 on C6 equatorial; N13 on C12 axial; C3 on C12 equatorial | 0.00
2: C1-O2-C3-C4 -69°; C11-C12-N13-C14 78°; C12-N13-C14-O15 11°; N13-C14-C16-C17 5°; S5 on C6 axial; C7 on C6 equatorial; N13 on C12 axial; C3 on C12 equatorial | 1.65
3: C1-O2-C3-C4 -70°; C11-C12-N13-C14 79°; C12-N13-C14-O15 9°; N13-C14-C16-C17 174°; S5 on C6 axial; C7 on C6 equatorial; N13 on C12 axial; C3 on C12 equatorial | 1.66
4: C1-O2-C3-C4 -149°; C11-C12-N13-C14 -157°; C12-N13-C14-O15 1°; N13-C14-C16-C17 174°; S5 on C6 axial; C7 on C6 equatorial; N13 on C12 axial; C3 on C12 equatorial | 5.90
5: C1-O2-C3-C4 -70°; C11-C12-N13-C14 -25°; C12-N13-C14-O15 8°; N13-C14-C16-C17 170°; S5 on C6 axial; C7 on C6 equatorial; N13 on C12 axial; C3 on C12 equatorial | 13.58

CO[C@@H]1CS[C@@H]2C[C@@H](C(=O)F)OC[C@]12S(C)(=O)=O:

1: C1-O2-C3-C4 -73°; C7-C8-C9-O10 112°; C13-C14-S15-C16 -51° | 0.00
2: C1-O2-C3-C4 -76°; C7-C8-C9-O10 119°; C13-C14-S15-C16 -36°; S5 on C6 axial; C9 on C8 equatorial; S15 on C14 axial; C3 on C14 equatorial | 4.13
3: C1-O2-C3-C4 -73°; C7-C8-C9-O10 -88°; C13-C14-S15-C16 -51° | 4.43
4: C1-O2-C3-C4 -79°; C7-C8-C9-O10 102°; C13-C14-S15-C16 49° | 13.05

CO[C@@H]1CS[C@@H]2C[C@H](C(=O)F)OC[C@]12S(C)(=O)=O:

1: C1-O2-C3-C4 -71°; C7-C8-C9-O10 -130°; C13-C14-S15-C16 -54° | 0.00
2: C1-O2-C3-C4 -73°; C7-C8-C9-O10 49°; C13-C14-S15-C16 -52° | 1.18
3: C1-O2-C3-C4 -76°; C7-C8-C9-O10 -106°; C13-C14-S15-C16 -36° | 10.52
4: C1-O2-C3-C4 -79°; C7-C8-C9-O10 90°; C13-C14-S15-C16 51° | 12.80
5: C1-O2-C3-C4 -91°; C7-C8-C9-O10 48°; C13-C14-S15-C16 39°; S5 on C6 axial; C9 on C8 axial; S15 on C14 axial; C3 on C14 equatorial | 15.73

CO[C@@H]1CS[C@@H]2C[C@@H](O)C[C@H]2C1:

1: C1-O2-C3-C4 -60°; C7-C8-O9-H23 -66°; O2 on C3 axial; C7 on C6 equatorial; C10 on C11 equatorial | 0.00
2: C1-O2-C3-C4 -165°; C7-C8-O9-H23 -67°; O2 on C3 axial; C7 on C6 equatorial; C10 on C11 equatorial | 3.66
3: C1-O2-C3-C4 -164°; C7-C8-O9-H23 63°; O2 on C3 axial; C7 on C6 equatorial; C10 on C11 equatorial | 8.25
4: C1-O2-C3-C4 -80°; C7-C8-O9-H23 -65° | 14.61
5: C1-O2-C3-C4 -169°; C7-C8-O9-H23 -65° | 16.29

CO[C@@H]1CS[C@@H]2C[C@H](O)C[C@@H]2C1:

1: C1-O2-C3-C4 -78°; C7-C8-O9-H23 64°; O2 on C3 equatorial; C7 on C6 axial; C10 on C11 equatorial | 0.00
2: C1-O2-C3-C4 -162°; C7-C8-O9-H23 63°; O2 on C3 equatorial; C7 on C6 axial; C10 on C11 equatorial | 1.17
3: C1-O2-C3-C4 -76°; C7-C8-O9-H23 -59°; O2 on C3 equatorial; C7 on C6 axial; C10 on C11 equatorial | 3.68
4: C1-O2-C3-C4 67°; C7-C8-O9-H23 175°; O2 on C3 equatorial; C7 on C6 axial; C10 on C11 equatorial | 7.74
5: C1-O2-C3-C4 -160°; C7-C8-O9-H23 -46° | 9.26

CO[C@@H]1CS[C@@H]2C[C@H](O)C[C@H]2C1:

1: C1-O2-C3-C4 -58°; C7-C8-O9-H23 178°; O2 on C3 axial; C7 on C6 equatorial; C10 on C11 equatorial | 0.00
2: C1-O2-C3-C4 -59°; C7-C8-O9-H23 -58°; O2 on C3 axial; C7 on C6 equatorial; C10 on C11 equatorial | 1.28
3: C1-O2-C3-C4 -166°; C7-C8-O9-H23 178°; O2 on C3 axial; C7 on C6 equatorial; C10 on C11 equatorial | 3.58
4: C1-O2-C3-C4 -166°; C7-C8-O9-H23 -54°; O2 on C3 axial; C7 on C6 equatorial; C10 on C11 equatorial | 5.00
5: C1-O2-C3-C4 -79°; C7-C8-O9-H23 178° | 14.48